Calculated reaction thermochemistry (gas phase, 298.15 K, ±0.5 to 1 kcal/mol)

| reaction | type | ΔH (kcal/mol) | Gibbs energy of reaction (kcal/mol) |
| --- | --- | --- | --- |
| C=COCOc1nsc(NC#CNN)n1 + [H][H] → CCOCOc1nsc(NC#CNN)n1 | hydrogenation of the C=C bond | -27.9 | -19.9 |
| C=COCOc1nsc(NC#CNN)n1 + Br → NNC#CNc1nc(OCOCCBr)ns1 | addition of hydrogen bromide to the C=C bond | -14.2 | -3.6 |
| CC(=O)CN(C)C(=O)CS(C)(=O)=O + O → CN(CC(C)(O)O)C(=O)CS(C)(=O)=O | hydration of the carbonyl group | -7.5 | 5.0 |
| CC(=O)CN(C)C(=O)CS(C)(=O)=O + C#N → CN(CC(C)(O)C#N)C(=O)CS(C)(=O)=O | addition of hydrogen cyanide to the carbonyl group | -11.3 | 0.8 |
| N#CCC(CO)CCc1ccccc1 + ClCl → N#CCC(CO)C(Cl)Cc1ccccc1 + Cl | chlorination of a saturated carbon | -30.1 | -29.1 |
| N#CCC(CO)CCc1ccccc1 + C → CC#N + CC(CO)CCc1ccccc1 | exchange of groups with methane | 3.4 | 2.8 |
| CC1(S)OCCO1 + ClCl → SC1(CCl)OCCO1 + Cl | chlorination of a saturated carbon | -25.8 | -25.3 |
| CC1(S)OCCO1 + ClCl → CC1(S)OCC(Cl)O1 + Cl | chlorination of a saturated carbon | -32.0 | -31.2 |
| CC#C[SiH2]OCCOC + [H][H] → CC=C[SiH2]OCCOC | hydrogenation of the C#C bond to C=C | -30.6 | -20.6 |
| CC#C[SiH2]OCCOC + C → CC#C[SiH2]OCC + COC | exchange of groups with methane | 5.3 | 3.0 |
| C#Cc1cc(Cl)c(NN)cc1C(C)c1ccccc1 + C → C#Cc1cc(Cl)c(NN)cc1C + CCc1ccccc1 | exchange of groups with methane | 3.1 | -0.8 |
| C#Cc1cc(Cl)c(NN)cc1C(C)c1ccccc1 + ClCl → C#Cc1cc(Cl)c(NN)cc1C(CCl)c1ccccc1 + Cl | chlorination of a saturated carbon | -27.6 | -27.3 |
| CN(C)CN(C)c1nonc1N(N)C=O + O → CN(C)CN(C)c1nonc1NN + O=CO | hydrolysis of the C(=O)-N bond | 2.3 | 0.5 |
| CN(C)CN(C)c1nonc1N(N)C=O + ClCl → CN(C)C(Cl)N(C)c1nonc1N(N)C=O + Cl | chlorination of a saturated carbon | -30.0 | -29.9 |
| CCc1cccc(OCCc2ccccc2)c1 + ClCl → CCc1cc(Cl)cc(OCCc2ccccc2)c1 + Cl | chlorination of the aromatic ring | -29.8 | -29.2 |
| CCc1cccc(OCCc2ccccc2)c1 + C → CCc1cccc(OC)c1 + CCc1ccccc1 | exchange of groups with methane | 6.0 | 3.0 |
| CCC(Cl)OC + ClCl → COC(Cl)CCCl + Cl | chlorination of a saturated carbon | -28.7 | -28.1 |
| CCC(Cl)OC + C → CCC + COCCl | exchange of groups with methane | 8.3 | 6.7 |
| COC(=O)c1cccc2cc(Cl)[nH]c12 + ClCl → O=C(OCCl)c1cccc2cc(Cl)[nH]c12 + Cl | chlorination of a saturated carbon | -26.5 | -25.9 |
| COC(=O)c1cccc2cc(Cl)[nH]c12 + ClCl → COC(=O)c1cc(Cl)cc2cc(Cl)[nH]c12 + Cl | chlorination of the aromatic ring | -28.6 | -28.2 |
| Cc1ccc(-c2cc(C=O)no2)cc1 + O → Cc1ccc(-c2cc(C(O)O)no2)cc1 | hydration of the carbonyl group | -5.3 | 5.9 |
| Cc1ccc(-c2cc(C=O)no2)cc1 + OO → Cc1ccc(-c2cc(C(=O)O)no2)cc1 + O | oxidation of the C(=O)-H group with hydrogen peroxide | -85.6 | -84.0 |
| C=CC1NCCN1 + O → OCCC1NCCN1 | addition of water to the C=C bond | -12.4 | -0.7 |
| C=CC1NCCN1 + BrBr → BrCC(Br)C1NCCN1 | addition of bromine to the C=C bond | -31.1 | -19.8 |